Conformers of ONc1cc(S)co1, calculated (isolated molecules, atoms numbered as in the SMILES, hydrogens last, ±0.4 kJ/mol)

conformer: shape | relative energy (kJ/mol)
- 1: H9-O1-N2-C3 117°; O1-N2-C3-C4 109°; C4-C5-S6-H12 77° | 0.0
- 2: H9-O1-N2-C3 121°; O1-N2-C3-C4 -20°; C4-C5-S6-H12 70° | 2.4
- 3: H9-O1-N2-C3 117°; O1-N2-C3-C4 109°; C4-C5-S6-H12 -174° | 5.5
- 4: H9-O1-N2-C3 121°; O1-N2-C3-C4 -21°; C4-C5-S6-H12 176° | 7.2
- 5: H9-O1-N2-C3 50°; O1-N2-C3-C4 23°; C4-C5-S6-H12 180° | 17.3